Computed geometry (isolated molecules, Å, at the energy minimum):

28
C12H11ClO4
H 1.182 -2.688 2.374
H 1.858 0.516 -1.324
H 0.614 2.135 -0.206
H -1.720 2.202 -0.431
Cl 3.018 -3.805 0.522
H -0.917 -1.778 -2.389
C 0.101 1.463 0.477
C 1.326 -1.981 1.571
O -1.353 1.628 2.359
O -3.171 0.603 1.540
H -0.178 3.210 1.754
C -1.484 -0.956 -2.823
H 3.063 -1.649 -1.323
C 1.711 -0.181 -0.510
C -0.104 2.127 1.841
C 2.184 -2.288 0.523
H 0.671 1.872 2.559
C -2.105 1.105 1.363
C 0.659 -0.763 1.568
C -1.362 1.288 0.047
O -0.639 1.274 -2.458
H -1.199 -0.812 -3.858
H -2.540 -1.205 -2.747
C 0.843 0.151 0.529
H -0.012 -0.534 2.386
O -1.638 0.174 -0.776
C 2.386 -1.396 -0.520
C -1.197 0.289 -2.048
SMILES: CC(=O)O[C@H]1C(=O)OC[C@H]1c1ccc(Cl)cc1

18
C6H8N2O2
N 1.661 2.471 -2.208
H 2.317 1.549 -0.449
C -1.965 -2.782 1.807
O -0.099 0.287 -1.923
H 2.033 1.768 -2.834
H 0.799 2.786 -2.633
N -2.697 -3.676 1.769
H -1.768 -0.776 -0.036
C -0.829 -1.098 0.417
H 0.992 2.642 -0.234
O 0.635 0.503 1.436
H -0.097 -1.967 2.254
H -0.432 -1.859 -0.257
C -1.043 -1.648 1.822
C 1.390 1.887 -0.915
C 0.119 0.069 0.431
C 0.427 0.720 -0.924
H -1.443 -0.876 2.477
SMILES: N#CCCC(=O)C(=O)CN

15
C6H6FNO
C -0.232 1.690 0.178
H 0.830 1.192 3.222
C -0.183 0.402 -0.370
H 0.468 -1.421 -2.220
F 1.051 -1.308 2.530
H -0.903 -0.918 -3.233
H -0.573 2.509 -0.441
C 0.258 -0.647 0.426
C -0.547 -1.020 -2.214
H 0.329 -1.667 0.086
C 0.619 -0.327 1.726
N 0.119 1.964 1.425
H -1.203 -1.695 -1.663
C 0.544 0.963 2.206
O -0.577 0.282 -1.658
SMILES: COc1cncc(F)c1

30
C11H15NO3
O 1.914 2.835 1.396
O 1.762 -1.901 0.305
C 2.054 0.849 0.162
H -1.010 0.032 -4.358
H -1.648 -3.121 -1.227
H -0.596 -3.109 0.190
C 1.287 2.112 0.465
H 0.708 -2.888 -1.843
H -2.249 -0.687 -0.743
H 3.041 1.132 -0.209
H 0.694 0.506 -1.407
H -2.518 -2.565 1.692
C -1.802 -1.357 -0.020
C -2.585 -1.586 1.239
N 1.328 0.041 -0.776
H 0.269 3.870 2.125
H 1.185 4.704 0.858
C -1.352 -0.725 1.269
H -1.479 0.342 1.374
O 0.259 2.439 -0.072
H 1.889 4.526 2.490
C -0.670 -0.548 -3.537
H -3.546 -1.105 1.336
C -1.008 -2.491 -0.609
C -0.279 -1.218 -2.613
C 1.263 4.067 1.735
H 2.208 0.278 1.077
H -0.470 -1.135 1.740
C 1.172 -1.285 -0.566
C 0.176 -2.010 -1.472
SMILES: C#C[C@H](CC1CC1)C(=O)NCC(=O)OC

19
C5H10ClNOS
H -2.591 2.320 0.022
O 0.294 2.215 -2.042
H -2.451 3.103 -1.575
C 1.457 -2.137 -0.295
C 0.520 -1.288 1.782
H 0.987 -2.173 2.208
H 2.018 -2.861 0.286
H -2.259 1.326 -1.436
H 2.000 -1.834 -1.181
H -0.557 -1.459 1.703
H 1.076 0.213 -1.202
H 0.701 -0.444 2.444
H -0.506 1.116 1.286
Cl 0.004 -3.069 -0.917
C -2.101 2.286 -0.949
C -0.076 1.087 0.295
C 0.702 0.111 -0.189
S -0.330 2.508 -0.729
N 1.113 -1.020 0.488
SMILES: CN(/C=C/[S@](C)=O)CCl

40
C16H19BrN2O2
H -1.961 -3.348 1.166
H -3.448 3.208 2.002
C -0.277 1.546 0.397
C 3.171 2.266 0.416
H 3.617 -1.526 0.731
H 1.855 0.532 -2.148
C 0.971 0.877 -0.194
H -4.289 -0.050 -1.331
C -2.566 2.764 1.566
N -1.023 -3.318 -0.441
N 1.819 -1.496 -0.392
C -0.161 2.557 1.354
C -1.281 3.158 1.919
C 0.907 0.869 -1.736
C -1.566 1.149 0.029
H -1.146 3.935 2.658
H 0.822 2.870 1.671
H 4.045 2.823 0.649
C -3.566 0.056 -0.528
H 1.317 -3.114 0.891
H 0.129 0.202 -2.094
C 0.151 -3.171 -0.920
H -3.672 -0.775 0.174
C -2.118 0.182 -1.000
H -2.070 0.626 -1.996
H 3.749 -1.974 -0.988
O -1.037 -3.197 0.954
H -0.022 -0.967 0.289
H 0.191 -3.232 -2.000
C 2.180 1.621 0.180
H 3.523 -0.285 -0.524
C -2.670 1.756 0.625
C 0.995 -0.593 0.305
Br 1.341 -0.597 2.308
H -1.634 -0.791 -1.038
C 3.259 -1.308 -0.281
C 1.421 -2.888 -0.173
O -3.864 1.275 0.175
H 2.205 -3.520 -0.587
H 0.705 1.879 -2.088
SMILES: C#C[C@](C)(c1cccc2c1CCO2)[C@H](Br)N(C)C/C=N\O